One bond to hydrogen stretched or pressed, calculated positions (Å) and forces (eV/Å, ±0.009). Atoms in the order of the SMILES, hydrogens last

| molecule | bond | relaxed length (Å) | length (Å) | force on H, away from its neighbour (eV/Å) | energy above the relaxed shape (eV) |
| --- | --- | --- | --- | --- | --- |
| C=C[C@H](N)OC(=O)CN(C)C | C11–H23 | 1.095 | 1.205 | -2.524 | 0.154 |
| CC(=O)CN(C)C=O | C6–H15 | 1.089 | 1.416 | -4.436 | 0.984 |
| CS[C@H]1CCC=C1CF | C3–H13 | 1.090 | 1.199 | -2.611 | 0.159 |
| CS(=O)(=O)[C@H](CO)Cc1ccncc1 | C1–H17 | 1.087 | 0.956 | 6.566 | 0.378 |
| CC(C)C(=C=O)C[Si](C)(C)C | C11–H28 | 1.090 | 1.417 | -4.518 | 0.995 |
| c1coc(-c2ccc(-c3ccncc3)cc2)c1 | C2–H19 | 1.074 | 0.987 | 4.108 | 0.163 |

C=C[C@H](N)OC(=O)CN(C)C

| atom | x (Å) | y (Å) | z (Å) | Fx (eV/Å) | Fy (eV/Å) | Fz (eV/Å) |
| --- | --- | --- | --- | --- | --- | --- |
| C1 | 0.762 | -0.320 | 4.435 | 0.008 | 0.004 | 0.018 |
| C2 | -0.001 | -0.255 | 3.348 | -0.014 | -0.001 | -0.019 |
| C3 | 0.438 | -0.700 | 1.989 | 0.001 | 0.011 | -0.012 |
| N4 | 1.843 | -0.842 | 1.876 | 0.012 | -0.017 | -0.011 |
| O5 | -0.131 | 0.310 | 1.079 | -0.010 | 0.001 | 0.005 |
| C6 | -0.149 | -0.038 | -0.216 | 0.026 | -0.058 | -0.016 |
| O7 | 0.269 | -1.090 | -0.638 | 0.011 | 0.043 | 0.033 |
| C8 | -0.760 | 1.074 | -1.056 | -0.015 | 0.001 | 0.002 |
| N9 | -0.854 | 0.847 | -2.473 | -0.056 | -0.208 | -0.015 |
| C10 | 0.434 | 0.738 | -3.135 | 0.012 | 0.033 | 0.000 |
| C11 | -1.753 | -0.236 | -2.833 | 0.857 | -1.902 | 0.623 |
| H12 | 1.769 | -0.708 | 4.388 | 0.002 | -0.004 | -0.001 |
| H13 | 0.384 | 0.003 | 5.394 | -0.001 | 0.002 | 0.001 |
| H14 | -1.015 | 0.120 | 3.403 | 0.004 | -0.001 | 0.001 |
| H15 | -0.028 | -1.644 | 1.711 | -0.005 | 0.002 | 0.003 |
| H16 | 2.095 | -1.192 | 0.963 | -0.007 | 0.004 | 0.010 |
| H17 | 2.320 | 0.029 | 2.057 | 0.001 | 0.009 | 0.004 |
| H18 | -0.169 | 1.973 | -0.869 | 0.002 | 0.007 | 0.000 |
| H19 | -1.755 | 1.270 | -0.651 | -0.001 | 0.001 | 0.003 |
| H20 | 0.277 | 0.754 | -4.213 | -0.001 | -0.005 | -0.014 |
| H21 | 1.046 | 1.601 | -2.873 | -0.003 | -0.003 | -0.001 |
| H22 | 0.980 | -0.175 | -2.875 | -0.015 | -0.007 | 0.008 |
| H23 | -1.338 | -1.323 | -2.519 | -0.899 | 2.259 | -0.680 |
| H24 | -2.718 | -0.077 | -2.352 | 0.042 | -0.084 | 0.035 |
| H25 | -1.907 | -0.220 | -3.911 | 0.048 | -0.089 | 0.024 |

CC(=O)CN(C)C=O

| atom | x (Å) | y (Å) | z (Å) | Fx (eV/Å) | Fy (eV/Å) | Fz (eV/Å) |
| --- | --- | --- | --- | --- | --- | --- |
| C1 | -0.030 | -2.608 | -0.396 | 0.007 | 0.012 | 0.003 |
| C2 | 0.028 | -1.121 | -0.615 | 0.003 | 0.011 | -0.047 |
| O3 | 0.087 | -0.619 | -1.712 | -0.056 | -0.053 | 0.021 |
| C4 | 0.006 | -0.271 | 0.650 | 0.014 | -0.038 | 0.036 |
| N5 | -0.107 | 1.134 | 0.382 | 0.493 | 0.033 | -0.213 |
| C6 | 1.070 | 1.863 | -0.034 | 1.135 | -1.597 | -2.890 |
| C7 | -1.352 | 1.654 | 0.249 | -0.171 | 0.075 | -0.096 |
| O8 | -2.381 | 1.036 | 0.436 | 0.082 | 0.024 | 0.014 |
| H9 | 0.723 | -2.919 | 0.328 | 0.003 | -0.005 | 0.003 |
| H10 | 0.118 | -3.127 | -1.338 | -0.002 | 0.008 | 0.011 |
| H11 | -1.005 | -2.868 | 0.017 | 0.003 | -0.003 | -0.008 |
| H12 | 0.921 | -0.468 | 1.215 | -0.005 | 0.006 | -0.009 |
| H13 | -0.842 | -0.581 | 1.261 | 0.004 | 0.003 | -0.006 |
| H14 | 0.792 | 2.893 | -0.240 | 0.073 | -0.087 | -0.232 |
| H15 | 1.624 | 1.298 | -1.208 | -1.696 | 1.813 | 3.677 |
| H16 | 1.818 | 1.859 | 0.760 | 0.111 | -0.182 | -0.258 |
| H17 | -1.339 | 2.718 | -0.028 | 0.003 | -0.022 | -0.006 |

CS[C@H]1CCC=C1CF

| atom | x (Å) | y (Å) | z (Å) | Fx (eV/Å) | Fy (eV/Å) | Fz (eV/Å) |
| --- | --- | --- | --- | --- | --- | --- |
| C1 | -1.983 | 0.873 | 0.855 | 0.003 | -0.004 | 0.011 |
| S2 | -2.017 | 0.050 | -0.746 | 0.035 | -0.051 | -0.078 |
| C3 | -0.236 | -0.097 | -1.097 | 0.003 | -0.980 | -2.138 |
| C4 | 0.551 | 1.229 | -1.068 | 0.002 | -0.037 | -0.084 |
| C5 | 1.329 | 1.230 | 0.262 | 0.033 | -0.024 | 0.014 |
| C6 | 1.313 | -0.217 | 0.667 | -0.036 | 0.009 | -0.033 |
| C7 | 0.473 | -0.945 | -0.075 | 0.000 | -0.032 | -0.086 |
| C8 | 0.179 | -2.390 | 0.091 | 0.007 | 0.005 | 0.003 |
| F9 | 0.462 | -3.066 | -1.095 | 0.003 | -0.005 | 0.008 |
| H10 | -3.013 | 0.911 | 1.202 | -0.002 | 0.000 | -0.003 |
| H11 | -1.603 | 1.888 | 0.771 | 0.008 | 0.016 | -0.001 |
| H12 | -1.388 | 0.311 | 1.572 | 0.007 | 0.000 | 0.006 |
| H13 | -0.225 | -0.607 | -2.182 | -0.029 | 1.089 | 2.373 |
| H14 | -0.101 | 2.092 | -1.187 | -0.012 | 0.002 | -0.001 |
| H15 | 1.256 | 1.230 | -1.898 | 0.005 | 0.012 | 0.006 |
| H16 | 2.344 | 1.609 | 0.141 | -0.016 | 0.001 | 0.000 |
| H17 | 0.849 | 1.848 | 1.024 | -0.004 | 0.007 | 0.003 |
| H18 | 1.903 | -0.614 | 1.483 | 0.004 | -0.001 | 0.012 |
| H19 | -0.877 | -2.553 | 0.304 | -0.008 | -0.006 | -0.002 |
| H20 | 0.790 | -2.829 | 0.878 | -0.004 | -0.001 | -0.009 |

CS(=O)(=O)[C@H](CO)Cc1ccncc1

| atom | x (Å) | y (Å) | z (Å) | Fx (eV/Å) | Fy (eV/Å) | Fz (eV/Å) |
| --- | --- | --- | --- | --- | --- | --- |
| C1 | -1.487 | 1.249 | 1.056 | 5.264 | 1.574 | 3.083 |
| S2 | -0.773 | -0.210 | 1.744 | 0.143 | 0.072 | 0.055 |
| O3 | 0.474 | 0.135 | 2.367 | -0.005 | -0.028 | -0.006 |
| O4 | -1.798 | -0.839 | 2.538 | -0.043 | -0.007 | -0.001 |
| C5 | -0.429 | -1.307 | 0.357 | -0.016 | 0.011 | -0.005 |
| C6 | -0.496 | -2.750 | 0.879 | -0.008 | 0.019 | 0.010 |
| O7 | -1.809 | -3.202 | 1.083 | 0.027 | -0.013 | -0.021 |
| C8 | 0.934 | -1.013 | -0.276 | -0.012 | 0.002 | 0.005 |
| C9 | 1.031 | 0.337 | -0.930 | 0.024 | -0.004 | 0.022 |
| C10 | 0.333 | 0.615 | -2.103 | -0.003 | 0.019 | -0.007 |
| C11 | 0.410 | 1.888 | -2.653 | -0.014 | 0.015 | -0.016 |
| N12 | 1.127 | 2.884 | -2.123 | -0.005 | -0.018 | -0.005 |
| C13 | 1.805 | 2.606 | -1.008 | 0.014 | -0.010 | 0.016 |
| C14 | 1.790 | 1.364 | -0.379 | -0.003 | 0.008 | -0.001 |
| H15 | -1.722 | 1.876 | 1.914 | 0.087 | 0.006 | 0.018 |
| H16 | -0.771 | 1.741 | 0.405 | 0.061 | 0.015 | 0.063 |
| H17 | -2.286 | 1.011 | 0.589 | -5.492 | -1.638 | -3.204 |
| H18 | -1.243 | -1.162 | -0.358 | 0.002 | -0.008 | -0.001 |
| H19 | 0.112 | -2.838 | 1.785 | -0.001 | -0.006 | -0.005 |
| H20 | -0.056 | -3.393 | 0.120 | 0.003 | -0.012 | -0.011 |
| H21 | -2.174 | -2.668 | 1.797 | -0.016 | 0.015 | 0.023 |
| H22 | 1.104 | -1.786 | -1.027 | 0.001 | -0.005 | -0.005 |
| H23 | 1.704 | -1.114 | 0.488 | -0.001 | 0.003 | 0.004 |
| H24 | -0.267 | -0.145 | -2.586 | -0.002 | -0.004 | -0.008 |
| H25 | -0.129 | 2.123 | -3.562 | 0.010 | -0.007 | 0.013 |
| H26 | 2.386 | 3.418 | -0.591 | -0.003 | -0.001 | 0.000 |
| H27 | 2.340 | 1.209 | 0.539 | -0.009 | 0.001 | -0.014 |

CC(C)C(=C=O)C[Si](C)(C)C

| atom | x (Å) | y (Å) | z (Å) | Fx (eV/Å) | Fy (eV/Å) | Fz (eV/Å) |
| --- | --- | --- | --- | --- | --- | --- |
| C1 | -3.480 | -0.677 | -0.254 | 0.002 | 0.001 | -0.024 |
| C2 | -2.368 | -0.134 | 0.634 | 0.004 | 0.017 | 0.011 |
| C3 | -2.693 | 1.289 | 1.082 | -0.003 | 0.020 | -0.009 |
| C4 | -1.007 | -0.196 | -0.037 | 0.034 | 0.009 | 0.026 |
| C5 | -0.941 | -0.539 | -1.304 | -0.018 | -0.028 | -0.056 |
| O6 | -0.884 | -0.849 | -2.431 | -0.032 | -0.012 | 0.040 |
| C7 | 0.245 | 0.122 | 0.748 | -0.017 | -0.006 | -0.030 |
| Si8 | 1.916 | -0.057 | -0.104 | -0.200 | -0.142 | -0.137 |
| C9 | 2.156 | -1.815 | -0.688 | 0.015 | -0.012 | 0.027 |
| C10 | 3.221 | 0.373 | 1.162 | 0.038 | 0.052 | -0.056 |
| C11 | 2.025 | 1.126 | -1.546 | -2.547 | -0.822 | -2.567 |
| H12 | -4.433 | -0.646 | 0.271 | -0.011 | 0.000 | 0.009 |
| H13 | -3.580 | -0.073 | -1.158 | -0.001 | -0.004 | 0.006 |
| H14 | -3.287 | -1.707 | -0.552 | 0.002 | 0.001 | 0.002 |
| H15 | -2.302 | -0.765 | 1.527 | 0.001 | -0.008 | 0.005 |
| H16 | -1.922 | 1.691 | 1.739 | -0.010 | -0.006 | -0.005 |
| H17 | -3.640 | 1.312 | 1.622 | 0.014 | -0.004 | -0.004 |
| H18 | -2.777 | 1.946 | 0.215 | 0.000 | -0.013 | 0.014 |
| H19 | 0.266 | -0.516 | 1.640 | 0.000 | -0.005 | 0.016 |
| H20 | 0.189 | 1.150 | 1.122 | -0.004 | 0.018 | 0.009 |
| H21 | 3.150 | -1.941 | -1.120 | -0.010 | -0.001 | -0.002 |
| H22 | 2.064 | -2.518 | 0.142 | 0.003 | 0.013 | -0.011 |
| H23 | 1.426 | -2.095 | -1.448 | 0.007 | 0.013 | 0.006 |
| H24 | 3.111 | 1.400 | 1.512 | 0.004 | 0.010 | 0.011 |
| H25 | 4.222 | 0.273 | 0.738 | -0.013 | 0.003 | 0.015 |
| H26 | 3.162 | -0.284 | 2.031 | -0.013 | -0.017 | -0.006 |
| H27 | 1.856 | 2.153 | -1.219 | -0.189 | -0.016 | -0.204 |
| H28 | 1.070 | 0.826 | -2.549 | 3.073 | 0.989 | 3.161 |
| H29 | 3.013 | 1.080 | -2.005 | -0.134 | -0.050 | -0.245 |

c1coc(-c2ccc(-c3ccncc3)cc2)c1

| atom | x (Å) | y (Å) | z (Å) | Fx (eV/Å) | Fy (eV/Å) | Fz (eV/Å) |
| --- | --- | --- | --- | --- | --- | --- |
| C1 | 2.367 | 4.734 | -0.910 | -0.039 | -0.049 | 0.003 |
| C2 | 3.189 | 4.115 | -0.028 | -3.417 | -0.985 | -1.775 |
| O3 | 2.705 | 2.889 | 0.300 | -0.089 | -0.039 | -0.039 |
| C4 | 1.540 | 2.720 | -0.390 | 0.006 | -0.001 | -0.002 |
| C5 | 0.835 | 1.463 | -0.200 | 0.007 | -0.028 | 0.011 |
| C6 | 1.377 | 0.447 | 0.591 | 0.011 | 0.013 | 0.020 |
| C7 | 0.698 | -0.749 | 0.765 | -0.008 | -0.012 | -0.006 |
| C8 | -0.536 | -0.971 | 0.150 | 0.001 | -0.009 | 0.015 |
| C9 | -1.258 | -2.246 | 0.333 | 0.004 | -0.013 | 0.000 |
| C10 | -1.224 | -2.940 | 1.543 | -0.009 | 0.014 | -0.002 |
| C11 | -1.925 | -4.132 | 1.665 | -0.003 | -0.005 | -0.027 |
| N12 | -2.646 | -4.678 | 0.682 | 0.013 | 0.007 | 0.009 |
| C13 | -2.673 | -4.012 | -0.475 | -0.022 | -0.017 | 0.018 |
| C14 | -2.009 | -2.814 | -0.697 | 0.015 | 0.034 | -0.018 |
| C15 | -1.075 | 0.048 | -0.642 | -0.012 | -0.023 | 0.004 |
| C16 | -0.404 | 1.246 | -0.811 | 0.031 | 0.028 | 0.004 |
| C17 | 1.291 | 3.825 | -1.149 | 0.005 | 0.024 | 0.006 |
| H18 | 2.508 | 5.710 | -1.337 | 0.000 | -0.009 | 0.004 |
| H19 | 4.038 | 4.372 | 0.405 | 3.533 | 1.078 | 1.797 |
| H20 | 2.336 | 0.598 | 1.065 | -0.006 | -0.003 | -0.008 |
| H21 | 1.144 | -1.530 | 1.367 | -0.007 | 0.010 | -0.011 |
| H22 | -0.681 | -2.547 | 2.391 | 0.005 | 0.004 | 0.006 |
| H23 | -1.913 | -4.673 | 2.602 | -0.001 | -0.002 | -0.001 |
| H24 | -3.254 | -4.463 | -1.269 | 0.003 | -0.005 | -0.003 |
| H25 | -2.060 | -2.342 | -1.669 | 0.000 | -0.011 | 0.016 |
| H26 | -2.041 | -0.091 | -1.106 | -0.008 | 0.000 | -0.005 |
| H27 | -0.849 | 2.026 | -1.413 | -0.009 | 0.008 | -0.014 |
| H28 | 0.448 | 3.976 | -1.799 | -0.004 | -0.008 | -0.003 |